Isomers, calculated (gas phase, 298.15 K)

C5H11N3O (±0.8 kJ/mol)

isomer: ΔH relative to the lowest isomer listed (kJ/mol)
N[C@@H]1NCC[C@@H]1/C=N\O: 4.2
N[C@@H]1NCC[C@@H]1/C=N/O: 2.2
N[C@@H]1NCC[C@H]1/C=N\O: 1.8
N[C@@H]1NCC[C@H]1/C=N/O: 0.0

C19H33N3OSi (±4 kJ/mol)

CC(C)(C)[C@@]1(N)Cc2nc([Si](C)(C)C)cc(CNC3CCC3)c2O1: 74.2
CC(C)(C[Si](C)(C)C)C1(NC(=O)c2ncccn2)CCCCCC1: 0.0

C6H10S (±0.7 kJ/mol)

C=CCS/C=C/C: 1.3
C=CCS/C=C\C: 0.0

C11H25N3O (±3 kJ/mol)

CN[C@@H]1NC[C@@H](C[C@H](C)O)[C@@]1(C)N(C)C: 53.6
CC(C)C[C@@H](C(=O)NCN(C)C)N(C)C: 0.0

C17H32N2O (±1.3 kJ/mol)

O[C@@H]1C[C@@H](C[C@H]2CCCNCC2)N[C@@H]2CCCCC[C@@H]12: 11.6
O[C@@H]1C[C@@H](C[C@@H]2CCCNCC2)N[C@@H]2CCCCC[C@@H]12: 11.2
O[C@@H]1C[C@@H](C[C@@H]2CCCNCC2)N[C@H]2CCCCC[C@H]12: 6.6
O[C@@H]1C[C@H](C[C@@H]2CCCNCC2)N[C@@H]2CCCCC[C@@H]12: 0.0

C12H16F2N2O3S (±4 kJ/mol)

CNNc1c(CC(F)F)ccc(S(C)(=O)=O)c1CC=O: 175.1
O[C@@H](c1nsc(C(F)F)n1)[C@@H]1C[C@H]2OCCC[C@H]2CO1: 64.8
CC(=O)N(c1c(C)[nH]c2c1CCC2)C(F)(F)S(C)(=O)=O: 59.3
CCC(F)(F)[C@@H](CC(C)=O)c1cncnc1S(C)(=O)=O: 43.0
CCO[C@@]1(C(F)F)CC[C@@H](C(=O)Oc2nsc(C)n2)C1: 0.0

C2H6FNS (±1 kJ/mol)

NCSCF: 54.5
FCNCS: 44.4
N[C@@H](F)CS: 0.0

C7H12O2S (±0.8 kJ/mol)

O=C(O)[C@@H]1CCC[C@@H](S)C1: 1.1
O=C(O)[C@@H]1CCC[C@H](S)C1: 0.0